Calculated reaction enthalpies from bond strengths (isolated molecules, 298.15 K, bond dissociation enthalpies in kcal/mol, machine-learned potential, ±0.6 kcal/mol)

CC(C)(C)COC(=O)c1cccc(C=O)c1 + ClCl → CCl + CC(C)(Cl)COC(=O)c1cccc(C=O)c1
Broken: C-C in CC(C)(C)COC(=O)c1cccc(C=O)c1 87.8, Cl-Cl in ClCl 57.8
Formed: C-Cl in CCl 83.6, C-Cl in CC(C)(Cl)COC(=O)c1cccc(C=O)c1 84.1
ΔH = 145.6 - 167.7 = -22.1 kcal/mol

CC(C)(C)COC(=O)c1cccc(CN)c1 + N → NCc1cccc(N)c1 + CC(C)(C)COC=O
Broken: C-C in CC(C)(C)COC(=O)c1cccc(CN)c1 107.7, N-H in N 107.2
Formed: C-N in NCc1cccc(N)c1 104.1, C-H in CC(C)(C)COC=O 98.8
ΔH = 214.9 - 202.9 = 12.0 kcal/mol